Acidities (computed, gas phase, 298.15 K, from a machine-learned potential, ±0.5 kcal/mol):

C=CCCCOC(C)=O

ion formed	atom	deprotonation enthalpy (kcal/mol)
C=CCCCOC([CH2-])=O	C	370.5

C=CCCC[N+](=O)[O-]

ion formed	atom	deprotonation enthalpy (kcal/mol)
C=CCC[CH-][N+](=O)[O-]	C	354.2